Reaction enthalpies from bond strengths (calculated, gas phase, 298.15 K, bond dissociation enthalpies in kJ/mol, ±3 kJ/mol)

O=C1CCC(Cc2ccccc2)CC1Br + O -> Oc1ccccc1 + CC1CCC(=O)C(Br)C1: ΔH 37.3 kJ/mol
  broken: C-C in O=C1CCC(Cc2ccccc2)CC1Br 433.9, O-H in O 496.4
  formed: C-O in Oc1ccccc1 465.9, C-H in CC1CCC(=O)C(Br)C1 427.1

O=C1CCC(Cc2ccccc2)CC1O + CCl -> COC1CC(Cc2ccccc2)CCC1=O + Cl: ΔH 25.3 kJ/mol
  broken: O-H in O=C1CCC(Cc2ccccc2)CC1O 450.8, C-Cl in CCl 349.7
  formed: O-C in COC1CC(Cc2ccccc2)CCC1=O 344.1, H-Cl in Cl 431.1